**Computed proton affinities (gas phase, 298.15 K, from a machine-learned potential, ±0.5 kcal/mol)**

**N#CC=CCC(=O)O**

ion formed: atom | proton affinity (kcal/mol)
[NH+]#CC=CCC(=O)O: N | 192.2
N#CC=CCC(O)=[OH+]: O | 190.9
N#CC=CCC(=O)[OH2+]: O | 174.4

**C=CC=C(O)CSC**

C=CC=C(O)C[SH+]C: S | 201.8

**NCCOC(=O)c1cccc([N+](=O)[O-])c1**

[NH3+]CCOC(=O)c1cccc([N+](=O)[O-])c1: N | 221.8
NCCOC(=[OH+])c1cccc([N+](=O)[O-])c1: O | 199.8